Distorted molecules, calculated forces (hartree/bohr, ±0.00018) and positions (bohr). Atoms in the order of the SMILES, hydrogens last

C/N=C(/CC(N)=O)[Si](C)(C)C:

Energy above the relaxed shape: 0.0174 hartree

27
forces, positions
C -0.0510 0.0176 -0.0611 2.834 -0.403 -4.052
N -0.0032 -0.0045 0.0345 0.734 1.270 -3.407
C 0.0003 -0.0090 -0.0364 0.014 1.381 -1.035
C 0.0100 0.0468 0.0081 -2.304 3.005 -0.641
C 0.0023 -0.0186 0.0084 -4.725 1.605 -1.041
N -0.0343 -0.0171 0.0111 -5.193 1.145 -3.531
O 0.0005 0.0055 -0.0152 -6.002 0.819 0.726
Si -0.0038 -0.0015 -0.0022 1.197 -0.606 1.754
C -0.0024 -0.0348 -0.0097 4.652 -0.013 2.260
C -0.0121 0.0405 -0.0143 -0.594 0.419 4.595
C -0.0026 0.0130 -0.0032 0.445 -4.052 1.150
H 0.0210 -0.0368 0.0488 3.548 -1.492 -2.661
H 0.0048 0.0073 0.0171 2.190 -1.606 -5.681
H 0.0237 0.0170 -0.0096 4.260 0.732 -4.831
H -0.0035 -0.0099 -0.0105 -2.296 3.876 1.268
H 0.0025 -0.0170 0.0083 -2.255 4.648 -1.987
H 0.0152 0.0044 -0.0084 -3.841 1.374 -4.797
H 0.0103 0.0120 0.0040 -6.549 -0.178 -3.928
H 0.0028 0.0002 0.0012 5.138 -0.936 4.038
H 0.0058 0.0192 -0.0014 5.056 1.940 2.440
H -0.0063 0.0111 0.0115 5.813 -0.925 0.755
H 0.0010 -0.0113 0.0158 -0.057 -0.663 6.198
H 0.0146 -0.0038 0.0052 -2.672 0.353 4.237
H -0.0035 -0.0241 -0.0045 -0.161 2.479 5.043
H 0.0001 -0.0030 -0.0047 1.033 -5.124 2.815
H 0.0086 0.0012 0.0023 -1.609 -4.296 0.871
H -0.0007 -0.0044 0.0053 1.409 -4.689 -0.564

C=C[C@@H]1C(=O)OC[C@H]1C(=O)OC:

Energy above the relaxed shape: 0.0950 hartree

22
forces, positions
C 0.0007 0.0000 -0.0013 -0.430 1.324 4.537
C -0.0013 0.0012 0.0033 -2.232 -0.127 3.551
C -0.0100 -0.0073 0.0075 -2.161 -1.265 0.967
C -0.0895 -0.0821 0.0739 -2.893 -4.048 0.973
O 0.1238 0.0848 -0.1105 -4.839 -5.389 2.709
O -0.0262 0.0031 0.0292 -1.574 -5.279 -0.843
C 0.0042 0.0074 -0.0017 -0.005 -3.539 -2.204
C 0.0010 -0.0045 -0.0003 0.354 -1.273 -0.440
C 0.0009 0.0028 -0.0003 0.809 1.135 -1.890
O -0.0006 -0.0009 0.0000 -0.607 1.957 -3.470
O -0.0013 -0.0019 0.0002 2.971 2.257 -1.209
C 0.0010 0.0008 -0.0003 3.473 4.590 -2.497
H 0.0002 -0.0001 0.0003 1.272 1.803 3.508
H -0.0002 -0.0001 -0.0003 -0.622 2.081 6.422
H 0.0003 -0.0006 -0.0010 -3.912 -0.570 4.634
H -0.0007 -0.0002 -0.0002 -3.573 -0.337 -0.236
H -0.0006 -0.0013 0.0004 1.748 -4.502 -2.654
H -0.0009 -0.0009 0.0006 -0.970 -2.973 -3.933
H -0.0002 0.0001 0.0003 1.905 -1.619 0.865
H -0.0003 -0.0002 -0.0001 5.240 5.274 -1.719
H -0.0002 0.0001 0.0001 1.955 5.927 -2.152
H -0.0002 -0.0002 0.0002 3.644 4.264 -4.517

O=CC/C=C\Br:

Energy above the relaxed shape: 0.0128 hartree

11
forces, positions
O -0.0001 -0.0006 0.0005 1.365 -3.454 -2.879
C 0.0000 0.0020 -0.0005 1.382 -1.183 -3.055
C 0.0033 -0.0031 -0.0075 0.433 0.603 -1.055
C 0.0280 -0.0231 -0.0637 -0.544 -0.690 1.251
C -0.0504 -0.0155 0.1168 -1.372 0.572 3.117
Br 0.0018 0.0143 -0.0048 -1.607 4.026 3.544
H 0.0002 -0.0002 -0.0004 2.124 -0.261 -4.772
H 0.0001 -0.0002 -0.0003 -1.021 1.793 -1.922
H 0.0002 -0.0003 -0.0002 1.970 1.908 -0.595
H -0.0010 0.0018 0.0022 -0.515 -2.737 1.260
H 0.0180 0.0250 -0.0421 -2.146 -0.484 4.935

CCCC(=O)SCSC:

Energy above the relaxed shape: 0.1226 hartree

21
forces, positions
C -0.1164 -0.1140 0.1424 3.721 -0.766 -4.889
C -0.0194 0.0641 -0.0715 1.057 0.265 -4.721
C 0.0491 -0.1512 -0.0556 -0.859 -0.445 -2.715
C 0.0507 0.0667 0.0214 -0.188 -0.122 -0.137
O -0.0004 0.0108 0.0118 0.563 1.992 0.436
S -0.0114 -0.0650 0.0335 -0.262 -2.482 1.891
C -0.0863 0.0339 -0.0391 0.588 -1.201 4.983
S 0.0287 -0.0248 -0.0009 -2.307 -0.384 6.901
C -0.0206 -0.0474 -0.0280 -3.770 1.890 4.950
H 0.0738 0.0416 -0.0854 5.103 -0.125 -5.872
H 0.0262 0.0465 -0.0150 3.324 -3.013 -4.779
H 0.0108 -0.0059 0.0009 4.324 -0.394 -2.935
H -0.0008 -0.0113 0.0275 0.205 0.179 -6.704
H 0.0030 0.0114 0.0085 1.237 2.303 -4.668
H -0.0671 0.0347 -0.0265 -2.647 0.174 -2.653
H 0.0015 0.0607 0.0200 -1.133 -2.838 -3.191
H 0.0221 0.0377 -0.0018 1.579 0.408 4.487
H 0.0364 -0.0497 0.0379 1.681 -2.509 5.796
H 0.0311 0.0086 0.0053 -4.766 1.067 3.245
H -0.0270 0.0199 0.0326 -5.424 2.353 5.888
H 0.0159 0.0329 -0.0181 -2.522 3.384 4.781

CC(=O)CNC(=S)NCC(=O)O:

Energy above the relaxed shape: 0.0446 hartree

22
forces, positions
C 0.0001 -0.0001 -0.0002 -2.054 -7.456 2.446
C -0.0005 0.0004 0.0004 -2.032 -4.620 2.469
O 0.0004 -0.0004 -0.0003 -3.503 -3.379 3.713
C 0.0000 0.0003 0.0005 -0.038 -3.359 0.855
N -0.0008 -0.0011 0.0003 -0.231 -0.676 1.141
C -0.0001 0.0016 0.0005 1.320 0.966 -0.018
S -0.0001 -0.0003 -0.0003 3.642 0.045 -1.927
N -0.0013 -0.0009 -0.0018 0.851 3.445 0.575
C 0.0125 0.0045 0.0044 1.939 5.440 -0.905
C 0.3127 0.1289 0.0831 0.485 5.904 -3.324
O -0.3455 -0.1504 -0.0794 -1.309 5.139 -3.751
O 0.0199 0.0176 -0.0109 1.735 7.501 -4.851
H -0.0001 -0.0001 0.0001 -3.683 -8.147 3.480
H 0.0000 0.0000 -0.0001 -0.327 -8.157 3.325
H 0.0000 0.0001 0.0001 -2.085 -8.159 0.511
H 0.0000 0.0000 0.0000 1.830 -4.047 1.408
H 0.0000 -0.0002 -0.0004 -0.294 -3.926 -1.114
H 0.0004 -0.0001 0.0000 -1.603 -0.090 2.332
H 0.0004 -0.0004 0.0007 -0.909 3.800 1.214
H -0.0001 0.0004 0.0016 3.880 4.960 -1.372
H 0.0005 -0.0003 0.0007 1.945 7.187 0.184
H 0.0015 0.0004 0.0009 0.689 7.737 -6.326

N#Cc1ccc([C@@H]2CC[C@H](CO)C2)cc1:

Energy above the relaxed shape: 0.0278 hartree

30
forces, positions
N 0.0207 -0.0844 0.0686 0.922 -8.976 8.146
C -0.0261 0.1037 -0.0883 0.528 -7.351 6.865
C -0.0033 -0.0153 0.0356 0.009 -5.259 5.065
C -0.0175 0.0379 -0.0251 1.502 -4.993 2.949
C 0.0038 -0.0293 0.0400 0.967 -2.898 1.290
C 0.0108 -0.0147 -0.0195 -0.970 -1.186 1.941
C -0.0217 0.0535 -0.0241 -1.475 0.912 0.206
C 0.0126 0.0016 0.0009 -2.088 0.277 -2.587
C 0.0044 -0.0167 -0.0032 -1.897 2.825 -4.006
C 0.0233 -0.0364 -0.0174 0.264 4.258 -2.684
C -0.0051 -0.0168 0.0424 2.663 4.375 -4.393
O -0.0155 0.0156 0.0022 3.373 1.790 -4.896
C 0.0075 -0.0430 -0.0402 0.749 2.826 -0.164
C 0.0372 -0.0324 0.0032 -2.485 -1.534 4.053
C -0.0078 -0.0001 -0.0013 -1.921 -3.538 5.668
H 0.0076 -0.0052 -0.0048 2.980 -6.313 2.593
H -0.0032 0.0057 -0.0038 2.172 -2.694 -0.339
H 0.0202 -0.0156 -0.0017 -3.172 2.076 0.865
H -0.0133 -0.0026 0.0009 -3.861 -0.671 -2.830
H 0.0029 0.0027 -0.0018 -0.660 -1.036 -3.284
H -0.0033 0.0013 0.0022 -3.658 3.866 -3.862
H -0.0018 0.0007 0.0094 -1.513 2.539 -6.039
H -0.0098 0.0350 0.0125 -0.276 6.132 -2.445
H 0.0047 -0.0002 -0.0045 2.208 5.448 -6.082
H -0.0112 0.0007 -0.0149 4.212 5.237 -3.234
H 0.0162 -0.0049 -0.0118 4.807 1.911 -5.942
H -0.0150 0.0081 -0.0051 2.550 1.713 -0.266
H 0.0016 0.0355 0.0443 1.006 4.017 1.326
H -0.0222 0.0180 0.0076 -3.925 -0.249 4.435
H 0.0033 -0.0024 -0.0021 -3.036 -3.790 7.372